Reaction enthalpies from bond strengths, calculated (isolated molecules, 298.15 K, bond dissociation enthalpies in kcal/mol, ±0.5 kcal/mol)

COC(=O)CNCN(C)C + Cl (hydrogen chloride) → COC(=O)Cl + CNCN(C)C; broken C-C in COC(=O)CNCN(C)C 87.2, Cl-H in Cl (hydrogen chloride) 103.0; formed C-Cl in COC(=O)Cl 86.0, C-H in CNCN(C)C 92.5; ΔH 190.2 - 178.5 = 11.7 kcal/mol